Calculated forces (±0.2 kcal/mol/Å), one bond to hydrogen stretched or pressed. Atoms in the order of the SMILES, hydrogens last

molecule,bond,relaxed length (Å),length (Å),"force on H, away from its neighbour (kcal/mol/Å)",energy above the relaxed shape (kcal/mol)
O=C(CCCl)CB(O)O,C4–H12,1.085,0.955,149.9,8.6